## Computed electron affinities of radicals (gas phase, 298.15 K, ±3 kJ/mol)

| radical | anion | electron affinity (kJ/mol) |
| --- | --- | --- |
| [CH2]S(=O)(=O)c1cccc(C(=O)NC[N+](=O)[O-])c1 | [CH2-]S(=O)(=O)c1cccc(C(=O)NC[N+](=O)[O-])c1 | 269 |
| CS(=O)(=O)c1cccc(C(=O)[N]C[N+](=O)[O-])c1 | CS(=O)(=O)c1cccc(C(=O)[N-]C[N+](=O)[O-])c1 | 392 |